**Bond dissociation enthalpies, calculated (gas phase, 298.15 K, ±0.5 kcal/mol)**

**CC(=O)Oc1ccc(C2CC2)nn1**

bond,radicals formed,bond dissociation enthalpy (kcal/mol)
C-C,CC(=O)Oc1cc[c]nn1 + [CH]1CC1,113.0
C-H,CC(=O)Oc1[c]cc(C2CC2)nn1 + [H],112.4
C-H,CC(=O)Oc1c[c]c(C2CC2)nn1 + [H],111.6
C-H,CC(=O)Oc1ccc(C2[CH]C2)nn1 + [H],109.8
C-H,CC(=O)Oc1ccc([C]2CC2)nn1 + [H],101.7
C-O,CC([O])=O + [c]1ccc(C2CC2)nn1,98.7
C-H,[CH2]C(=O)Oc1ccc(C2CC2)nn1 + [H],98.6
C-C,[CH3] + O=[C]Oc1ccc(C2CC2)nn1,93.2
C-O,C[C]=O + [O]c1ccc(C2CC2)nn1,79.8

**C=CCC(CB(O)O)C(=O)O**

bond,radicals formed,bond dissociation enthalpy (kcal/mol)
B-O,C=CCC(C[B]O)C(=O)O + [OH],150.8
O-H,C=CCC(CB([O])O)C(=O)O + [H],114.8
C-H,[CH]=CCC(CB(O)O)C(=O)O + [H],111.7
O-H,C=CCC(CB(O)O)C([O])=O + [H],111.4
C-O,C=CCC([C]=O)CB(O)O + [OH],110.8
C-H,C=[C]CC(CB(O)O)C(=O)O + [H],108.8
C-B,[CH2]C(CC=C)C(=O)O + O[B]O,106.5
C-C,[CH]=C + [CH2]C(CB(O)O)C(=O)O,101.1
C-H,C=CCC([CH]B(O)O)C(=O)O + [H],96.6
C-C,C=CC[CH]CB(O)O + O=[C]O,92.3
C-H,C=CC[C](CB(O)O)C(=O)O + [H],87.8
C-H,C=C[CH]C(CB(O)O)C(=O)O + [H],86.0
C-C,C=CC[CH]C(=O)O + [CH2]B(O)O,81.2
C-C,[CH2]C=C + O=C(O)[CH]CB(O)O,65.0

**CCC(O)[Si](C)(C)C**

bond,radicals formed,bond dissociation enthalpy (kcal/mol)
C-H,[CH2][Si](C)(C)C(O)CC + [H],101.3
C-H,[CH2]CC(O)[Si](C)(C)C + [H],100.6
C-H,C[CH]C(O)[Si](C)(C)C + [H],96.1
O-H,CCC([O])[Si](C)(C)C + [H],93.9
C-Si,CCC(O)[Si](C)C + [CH3],92.9
C-O,CC[CH][Si](C)(C)C + [OH],89.1
C-H,CC[C](O)[Si](C)(C)C + [H],88.4
C-C,[CH3] + [CH2]C(O)[Si](C)(C)C,86.4
C-Si,CC[CH]O + C[Si](C)C,81.8
C-C,[CH2]C + C[Si](C)(C)[CH]O,79.7